Effects of one substituent, calculated (isolated molecules, 298.15 K, from a machine-learned potential, ±2 kJ/mol)

Bond dissociation enthalpy:

substituent	molecule	product	bond dissociation enthalpy (kJ/mol)
tert-butyl	CC(C)(C)CC(N)OC(F)(F)F	CC(C)(C)C[CH]OC(F)(F)F + [NH2]	379.7
hydroxy	NC(CO)OC(F)(F)F	[NH2] + OC[CH]OC(F)(F)F	397.1
2-thienyl	NC(Cc1cccs1)OC(F)(F)F	[NH2] + FC(F)(F)O[CH]Cc1cccs1	391.8
4-pyridyl	NC(Cc1ccncc1)OC(F)(F)F	[NH2] + FC(F)(F)O[CH]Cc1ccncc1	389.5
H	CC(N)OC(F)(F)F	C[CH]OC(F)(F)F + [NH2]	387.1

Deprotonation enthalpy:

substituent	molecule	product	deprotonation enthalpy (kJ/mol)
formyl	CC(=O)c1cccc(C(=O)NCC=O)c1	CC(=O)c1cccc(C(=O)N[CH-]C=O)c1	1434.3
carboxy	CC(=O)c1cccc(C(=O)NCC(=O)O)c1	CC(=O)c1cccc(C(=O)N[CH-]C(=O)O)c1	1461.5
methylsulfonyl	CC(=O)c1cccc(C(=O)NCS(C)(=O)=O)c1	CC(=O)c1cccc(C(=O)N[CH-]S(C)(=O)=O)c1	1483.9
nitro	CC(=O)c1cccc(C(=O)NC[N+](=O)[O-])c1	CC(=O)c1cccc(C(=O)N[CH-][N+](=O)[O-])c1	1415.9
cyano	CC(=O)c1cccc(C(=O)NCC#N)c1	CC(=O)c1cccc(C(=O)N[CH-]C#N)c1	1482.8

Proton affinity:

substituent	molecule	product	proton affinity (kJ/mol)
methylthio	CSC(=O)C(=O)C(=O)O	CSC(=O)C(=[OH+])C(=O)O	758.3
trifluoromethoxy	O=C(O)C(=O)C(=O)OC(F)(F)F	O=C(O)C(=[OH+])C(=O)OC(F)(F)F	696.9
methyl	CC(=O)C(=O)C(=O)O	CC(=O)C(=[OH+])C(=O)O	741.0
H	O=CC(=O)C(=O)O	O=CC(=[OH+])C(=O)O	712.7
4-cyanophenyl	N#Cc1ccc(C(=O)C(=O)C(=O)O)cc1	N#Cc1ccc(C(=O)C(=[OH+])C(=O)O)cc1	747.1